Calculated isomers (gas phase, 298.15 K)

C13H17NO (±3 kJ/mol):

| isomer | relative enthalpy (kJ/mol) |
| --- | --- |
| C=CC/C=C/N(C)COc1ccccc1 | 191.7 |
| c1ccc(N2CCO[C@H](C3CC3)C2)cc1 | 157.0 |
| C=C(C)CC(=O)NCc1ccc(C)cc1 | 0.0 |
| CC(C)CC(=O)/N=C/Cc1ccccc1 | 29.8 |
| COc1c[nH]c2cc(C(C)(C)C)ccc12 | 41.2 |

C10H16N2O3S (±1.1 kJ/mol):

| isomer | relative enthalpy (kJ/mol) |
| --- | --- |
| NC(=O)[C@H]1CCC[C@@H]2SC[C@H]([N+](=O)[O-])[C@@H]2C1 | 0.8 |
| NC(=O)[C@H]1CCC[C@H]2SC[C@H]([N+](=O)[O-])[C@H]2C1 | 0.1 |
| NC(=O)[C@H]1CCC[C@@H]2SC[C@H]([N+](=O)[O-])[C@H]2C1 | 0.0 |
| NC(=O)[C@H]1CCC[C@H]2SC[C@@H]([N+](=O)[O-])[C@H]2C1 | 1.7 |

C4H7NO3 (±0.8 kJ/mol):

| isomer | relative enthalpy (kJ/mol) |
| --- | --- |
| N[C@H]1C(=O)OC[C@@H]1O | 12.8 |
| N[C@H]1C(=O)OC[C@H]1O | 0.0 |

C7H11NO2 (±0.8 kJ/mol):

| isomer | relative enthalpy (kJ/mol) |
| --- | --- |
| NC/C=C/[C@H]1C[C@H]1C(=O)O | 0.0 |
| NC/C=C/[C@H]1C[C@@H]1C(=O)O | 0.3 |
| NC/C=C\[C@H]1C[C@@H]1C(=O)O | 2.1 |
| NC/C=C\[C@H]1C[C@H]1C(=O)O | 8.2 |